# Calculated reaction energies (gas phase, 298.15 K, machine-learned potential, ±0.04 eV)

reaction: type | reaction enthalpy (eV) | Gibbs energy of reaction (eV)
CC(C)c1cccc2ccc(CO)cc12 + ClCl (chlorine) ⇌ CC(C)c1cc(Cl)cc2ccc(CO)cc12 + Cl (hydrogen chloride): chlorination of the aromatic ring | -1.304 | -1.280
CC(C)c1cccc2ccc(CO)cc12 + ClCl (chlorine) ⇌ CC(C)c1cccc2c(Cl)cc(CO)cc12 + Cl (hydrogen chloride): chlorination of the aromatic ring | -1.294 | -1.260
CC(C)c1cccc2ccc(CO)cc12 + C (methane) ⇌ CO (methanol) + Cc1ccc2cccc(C(C)C)c2c1: exchange of groups with methane | 0.180 | 0.089
CC(C)c1cccc2ccc(CO)cc12 + O[N+](=O)[O-] (nitric acid) ⇌ CC(C)c1cccc2c([N+](=O)[O-])cc(CO)cc12 + O (water): nitration of the aromatic ring with nitric acid | -1.179 | -1.108
CC(C)c1cccc2ccc(CO)cc12 ⇌ CC(C)c1cccc2ccc(C=O)cc12 + [H][H] (hydrogen): loss of hydrogen from the alcohol | 0.548 | 0.191
CC(C)c1cccc2ccc(CO)cc12 + ClCl (chlorine) ⇌ CC(CCl)c1cccc2ccc(CO)cc12 + Cl (hydrogen chloride): chlorination of a saturated carbon | -1.268 | -1.236
CC(C)c1cccc2ccc(CO)cc12 + ClCl (chlorine) ⇌ CC(C)c1cccc2ccc(C(O)Cl)cc12 + Cl (hydrogen chloride): chlorination of a saturated carbon | -1.463 | -1.414
CC(C)c1cccc2ccc(CO)cc12 + C (methane) ⇌ CCC (propane) + Cc1cccc2ccc(CO)cc12: exchange of groups with methane | 0.076 | -0.015